Enthalpies of isomers (computed, gas phase, 298.15 K, ±0.3 kcal/mol)

C14H23N4O4P:

{"isomer": "C[P@](CC(=O)O)c1cnoc1C(=O)N[C@@H]1CNCC[C@H](CN)C1", "delta_h_relative_to_the_lowest_isomer_listed_kcal_per_mol": 9.1}
{"isomer": "C[P@](CC(=O)O)c1cnoc1C(=O)N[C@H]1CNCC[C@H](CN)C1", "delta_h_relative_to_the_lowest_isomer_listed_kcal_per_mol": 8.6}
{"isomer": "C[P@](CC(=O)O)c1cnoc1C(=O)N[C@@H]1CNCC[C@@H](CN)C1", "delta_h_relative_to_the_lowest_isomer_listed_kcal_per_mol": 0.0}
{"isomer": "C[P@](CC(=O)O)c1cnoc1C(=O)N[C@H]1CNCC[C@@H](CN)C1", "delta_h_relative_to_the_lowest_isomer_listed_kcal_per_mol": 8.3}

C7H13NO2:

{"isomer": "NC(=O)[C@@H]1CC[C@H](O)CC1", "delta_h_relative_to_the_lowest_isomer_listed_kcal_per_mol": 0.9}
{"isomer": "NC(=O)[C@@H]1CC[C@@H](O)CC1", "delta_h_relative_to_the_lowest_isomer_listed_kcal_per_mol": 0.0}